## Isomers, calculated (isolated molecules, 298.15 K, ±2 kJ/mol)

### C6H11N4OP

{"isomer": "CC(=O)N(c1cn[nH]n1)P(C)C", "enthalpy_above_the_lowest_of_these_kj_per_mol": 92.9}
{"isomer": "CC(=O)NC[P@](C)n1nccn1", "enthalpy_above_the_lowest_of_these_kj_per_mol": 86.5}
{"isomer": "Cc1nn[nH]c1C(=O)NP(C)C", "enthalpy_above_the_lowest_of_these_kj_per_mol": 56.9}
{"isomer": "CC(=O)NC[P@](C)n1cncn1", "enthalpy_above_the_lowest_of_these_kj_per_mol": 23.0}
{"isomer": "CC[P@](C)n1cnc(C(N)=O)n1", "enthalpy_above_the_lowest_of_these_kj_per_mol": 0.0}

### C6H12N2O

{"isomer": "O/N=C/CNC1CCC1", "enthalpy_above_the_lowest_of_these_kj_per_mol": 335.4}
{"isomer": "C[C@H]1NCC[C@@H]1/C=N/O", "enthalpy_above_the_lowest_of_these_kj_per_mol": 243.7}
{"isomer": "O/N=C/[C@H]1CCCNC1", "enthalpy_above_the_lowest_of_these_kj_per_mol": 238.4}
{"isomer": "O/N=C/C1CCNCC1", "enthalpy_above_the_lowest_of_these_kj_per_mol": 236.9}
{"isomer": "O=CC1NCCCCN1", "enthalpy_above_the_lowest_of_these_kj_per_mol": 150.7}
{"isomer": "C1C[C@H]2NCOC[C@H]2N1", "enthalpy_above_the_lowest_of_these_kj_per_mol": 144.9}
{"isomer": "C1NC[C@H]2OCC[C@H]2N1", "enthalpy_above_the_lowest_of_these_kj_per_mol": 141.1}
{"isomer": "C1CO[C@H]2NCN[C@H]2C1", "enthalpy_above_the_lowest_of_these_kj_per_mol": 133.5}
{"isomer": "CNC1(NC(C)=O)CC1", "enthalpy_above_the_lowest_of_these_kj_per_mol": 127.2}
{"isomer": "CC(=O)C1CNCNC1", "enthalpy_above_the_lowest_of_these_kj_per_mol": 109.4}
{"isomer": "CC(=O)N[C@H]1CCCN1", "enthalpy_above_the_lowest_of_these_kj_per_mol": 36.2}
{"isomer": "NC(=O)C1(N)CCCC1", "enthalpy_above_the_lowest_of_these_kj_per_mol": 0.0}